# Torsional energies, computed (gas phase, the rest relaxed at each angle, atoms numbered as in the SMILES, hydrogens last, ±0.4 kJ/mol)

## O=C(O)[C@@H]1C=CC2=CC=C[C@@H]21

O1-C2-C4-C5 angle (degrees)	relative energy (kJ/mol)
0	1
30	0
60	2
90	0
120	2
150	4
180	3
210	1
240	0
270	3
300	8
330	7

## CCN1C(=O)CC(=O)NC1=O

C1-C2-N3-C4 angle (degrees)	relative energy (kJ/mol)
0	30
30	21
60	6
90	0
120	5
150	18
180	29
210	18
240	5
270	0
300	6
330	21

## C=Cc1cccc(-c2ccc(C)cc2)c1

C1-C2-C3-C4 angle (degrees)	relative energy (kJ/mol)
0	0
30	1
60	9
90	15
120	8
150	1
180	0
210	1
240	8
270	15
300	9
330	1

## COc1cccc(N)c1

C1-O2-C3-C4 angle (degrees)	relative energy (kJ/mol)
0	0
30	4
60	12
90	13
120	12
150	6
180	1
210	6
240	12
270	13
300	12
330	4